Conformers (calculated, isolated molecules, atoms numbered as in the SMILES, hydrogens last, ±0.1 kcal/mol)

O=C(/C=C/C(F)(F)F)Cc1ccccc1

{"conformer": "1", "shape": "O1-C2-C3-C4 -2°; C3-C4-C5-F6 -120°; O1-C2-C9-C10 -119°; C2-C9-C10-C11 65°", "relative_energy_kcal_per_mol": 0.00}
{"conformer": "2", "shape": "O1-C2-C3-C4 4°; C3-C4-C5-F6 0°; O1-C2-C9-C10 121°; C2-C9-C10-C11 119°", "relative_energy_kcal_per_mol": 0.02}
{"conformer": "3", "shape": "O1-C2-C3-C4 -177°; C3-C4-C5-F6 121°; O1-C2-C9-C10 103°; C2-C9-C10-C11 -52°", "relative_energy_kcal_per_mol": 0.45}
{"conformer": "4", "shape": "O1-C2-C3-C4 -177°; C3-C4-C5-F6 -1°; O1-C2-C9-C10 105°; C2-C9-C10-C11 132°", "relative_energy_kcal_per_mol": 0.46}

O=C(/C=C\C(F)F)CBr

{"conformer": "1", "shape": "O1-C2-C3-C4 -11°; C3-C4-C5-F6 -136°; O1-C2-C8-Br9 120°", "relative_energy_kcal_per_mol": 0.00}
{"conformer": "2", "shape": "O1-C2-C3-C4 -9°; C3-C4-C5-F6 -146°; O1-C2-C8-Br9 120°", "relative_energy_kcal_per_mol": 0.02}
{"conformer": "3", "shape": "O1-C2-C3-C4 12°; C3-C4-C5-F6 -112°; O1-C2-C8-Br9 114°", "relative_energy_kcal_per_mol": 0.11}
{"conformer": "4", "shape": "O1-C2-C3-C4 163°; C3-C4-C5-F6 -69°; O1-C2-C8-Br9 110°", "relative_energy_kcal_per_mol": 2.46}
{"conformer": "5", "shape": "O1-C2-C3-C4 -115°; C3-C4-C5-F6 133°; O1-C2-C8-Br9 -113°", "relative_energy_kcal_per_mol": 3.77}

O=C(/C=C/C(F)F)CCc1ccccc1

{"conformer": "1", "shape": "O1-C2-C3-C4 180°; C3-C4-C5-F6 122°; O1-C2-C8-C9 1°; C2-C8-C9-C10 179°; C8-C9-C10-C11 89°", "relative_energy_kcal_per_mol": 0.00}
{"conformer": "2", "shape": "O1-C2-C3-C4 -177°; C3-C4-C5-F6 123°; O1-C2-C8-C9 -17°; C2-C8-C9-C10 -74°; C8-C9-C10-C11 -82°", "relative_energy_kcal_per_mol": 0.06}
{"conformer": "3", "shape": "O1-C2-C3-C4 2°; C3-C4-C5-F6 -7°; O1-C2-C8-C9 16°; C2-C8-C9-C10 74°; C8-C9-C10-C11 78°", "relative_energy_kcal_per_mol": 0.34}
{"conformer": "4", "shape": "O1-C2-C3-C4 -6°; C3-C4-C5-F6 124°; O1-C2-C8-C9 1°; C2-C8-C9-C10 179°; C8-C9-C10-C11 90°", "relative_energy_kcal_per_mol": 0.39}

O=C(/C=C\C(F)F)CCc1ccccc1

{"conformer": "1", "shape": "O1-C2-C3-C4 0°; C3-C4-C5-F6 -122°; O1-C2-C8-C9 0°; C2-C8-C9-C10 -180°; C8-C9-C10-C11 90°", "relative_energy_kcal_per_mol": 0.00}
{"conformer": "2", "shape": "O1-C2-C3-C4 21°; C3-C4-C5-F6 136°; O1-C2-C8-C9 78°; C2-C8-C9-C10 60°; C8-C9-C10-C11 80°", "relative_energy_kcal_per_mol": 0.00}
{"conformer": "3", "shape": "O1-C2-C3-C4 17°; C3-C4-C5-F6 134°; O1-C2-C8-C9 14°; C2-C8-C9-C10 76°; C8-C9-C10-C11 -98°", "relative_energy_kcal_per_mol": 0.03}
{"conformer": "4", "shape": "O1-C2-C3-C4 -35°; C3-C4-C5-F6 116°; O1-C2-C8-C9 115°; C2-C8-C9-C10 -56°; C8-C9-C10-C11 -71°", "relative_energy_kcal_per_mol": 0.05}
{"conformer": "5", "shape": "O1-C2-C3-C4 -31°; C3-C4-C5-F6 113°; O1-C2-C8-C9 38°; C2-C8-C9-C10 65°; C8-C9-C10-C11 80°", "relative_energy_kcal_per_mol": 0.12}

O=C(/C=C/C(F)F)CF

{"conformer": "1", "shape": "O1-C2-C3-C4 0°; C3-C4-C5-F6 121°; O1-C2-C8-F9 -180°", "relative_energy_kcal_per_mol": 0.00}
{"conformer": "2", "shape": "O1-C2-C3-C4 168°; C3-C4-C5-F6 -124°; O1-C2-C8-F9 149°", "relative_energy_kcal_per_mol": 1.12}
{"conformer": "3", "shape": "O1-C2-C3-C4 -6°; C3-C4-C5-F6 5°; O1-C2-C8-F9 0°", "relative_energy_kcal_per_mol": 1.55}
{"conformer": "4", "shape": "O1-C2-C3-C4 -180°; C3-C4-C5-F6 121°; O1-C2-C8-F9 0°", "relative_energy_kcal_per_mol": 1.86}

O=C(/C=C\C(F)F)CF

{"conformer": "1", "shape": "O1-C2-C3-C4 -14°; C3-C4-C5-F6 106°; O1-C2-C8-F9 178°", "relative_energy_kcal_per_mol": 0.00}
{"conformer": "2", "shape": "O1-C2-C3-C4 0°; C3-C4-C5-F6 123°; O1-C2-C8-F9 -180°", "relative_energy_kcal_per_mol": 0.10}
{"conformer": "3", "shape": "O1-C2-C3-C4 0°; C3-C4-C5-F6 122°; O1-C2-C8-F9 0°", "relative_energy_kcal_per_mol": 1.51}
{"conformer": "4", "shape": "O1-C2-C3-C4 139°; C3-C4-C5-F6 -147°; O1-C2-C8-F9 168°", "relative_energy_kcal_per_mol": 1.90}
{"conformer": "5", "shape": "O1-C2-C3-C4 143°; C3-C4-C5-F6 124°; O1-C2-C8-F9 159°", "relative_energy_kcal_per_mol": 3.19}